**Calculated bond strengths of OCCC1CCC=CC1CO (isolated molecules, 298.15 K, ±2 kJ/mol)**

| bond | radicals formed | bond dissociation enthalpy (kJ/mol) |
| --- | --- | --- |
| C-C | OCCC1[CH]C=CCC1 + [CH2]O | 296.8 |
| C-H | OCCC1CCC=C[C]1CO + [H] | 343.1 |
| C-H | OCCC1C[CH]C=CC1CO + [H] | 352.4 |
| C-C | [CH2]O + [CH2]C1CCC=CC1CO | 360.5 |
| C-C | [CH2]CO + OCC1[CH]CCC=C1 | 370.5 |
| C-O | [OH] + [CH2]CC1CCC=CC1CO | 393.8 |
| C-H | O[CH]CC1CCC=CC1CO + [H] | 396.8 |
| C-H | O[CH]C1C=CCCC1CCO + [H] | 397.0 |
| C-H | OCC[C]1CCC=CC1CO + [H] | 399.1 |
| C-O | [CH2]C1C=CCCC1CCO + [OH] | 399.3 |
| C-H | OC[CH]C1CCC=CC1CO + [H] | 413.8 |
| C-H | OCCC1[CH]CC=CC1CO + [H] | 414.1 |
| O-H | [O]CC1C=CCCC1CCO + [H] | 440.3 |
| O-H | [O]CCC1CCC=CC1CO + [H] | 441.0 |
| C-H | OCCC1CCC=[C]C1CO + [H] | 455.9 |
| C-H | OCCC1CC[C]=CC1CO + [H] | 457.5 |